Tautomeric equilibria (computed, isolated molecules, 298.15 K, from a machine-learned potential, ±0.4 kcal/mol)

| tautomer A | tautomer B | ΔH (A to B) (kcal/mol) | ΔG (A to B) (kcal/mol) |
| --- | --- | --- | --- |
| COC(=O)C1CCN=N1 | COC(O)=C1CCN=N1 | 17.5 | 17.2 |
| COC(=O)C1CCN=N1 | COC(=O)C1=NNCC1 | -3.4 | -3.3 |
| C#CC1CN=NN1 | C#CC1CNN=N1 | 1.1 | 1.0 |
| C1CC1C1CN=NN1 | C1CC1C1CNN=N1 | 1.0 | 1.1 |
| C=C(C)C1CN=NN1 | C=C(C)C1CNN=N1 | 1.3 | 1.1 |
| C=CC1CN=NN1 | C=CC1CNN=N1 | 1.0 | 0.9 |
| CC#CC1CN=NN1 | CC#CC1CNN=N1 | 1.2 | 1.1 |